**Computed deprotonation enthalpies (gas phase, 298.15 K, from a machine-learned potential, ±1.9 kJ/mol)**

CC=CCN[N+](=O)[O-]

| ion formed | atom | deprotonation enthalpy (kJ/mol) |
| --- | --- | --- |
| CC=CC[N-][N+](=O)[O-] | N | 1425 |

O=C1CC(S)C(=O)N1

| ion formed | atom | deprotonation enthalpy (kJ/mol) |
| --- | --- | --- |
| O=C1CC(S)C(=O)[N-]1 | N | 1404 |
| O=C1CC([S-])C(=O)N1 | S | 1409 |
| O=C1C[C-](S)C(=O)N1 | C | 1456 |
| O=C1[CH-]C(S)C(=O)N1 | C | 1468 |

OCC1OCOO1

| ion formed | atom | deprotonation enthalpy (kJ/mol) |
| --- | --- | --- |
| [O-]CC1OCOO1 | O | 1544 |